Distorted molecules: calculated positions (Å), relaxed positions (Å), forces (kJ/mol/Å, ±0.9) and work on the way back, half of force times distance (kJ/mol); atoms in the order of the SMILES, hydrogens last

# CC#C[SiH2]OCN(C)C

atom x y z x0 y0 z0 Fx Fy Fz work
C1 2.487 0.278 3.095 2.536 0.239 3.132 247.5 32.5 -77.1 4.0
C2 1.593 0.827 2.115 1.678 0.895 2.154 -466.5 693.3 -851.8 -12.9
C3 0.922 1.644 1.102 0.961 1.445 1.340 948.1 -873.9 1226.3 251.4
Si4 -0.105 2.271 0.038 -0.104 2.247 0.102 -553.7 119.5 -428.0 -15.4
O5 -0.768 0.943 -0.837 -0.785 1.132 -0.870 -771.3 1357.0 927.0 119.5
C6 -0.097 0.173 -1.396 -0.038 0.107 -1.553 -186.6 -432.9 -1366.6 116.1
N7 -0.741 -0.970 -1.508 -0.706 -1.146 -1.549 217.6 -822.0 383.0 68.3
C8 -1.794 -1.285 -2.288 -1.982 -1.105 -2.243 -396.6 422.9 327.9 82.7
C9 -0.830 -1.663 0.127 -0.845 -1.705 -0.215 -339.3 25.7 -623.1 108.6
H10 2.701 1.093 3.863 2.821 0.935 3.918 -8.7 -144.2 -75.1 8.8
H11 1.888 -0.521 3.407 2.020 -0.603 3.591 -39.8 -133.9 164.4 18.0
H12 3.483 -0.247 2.638 3.443 -0.132 2.657 -217.7 160.8 93.2 14.5
H13 -1.274 2.921 0.633 -1.207 2.962 0.757 -16.0 -0.8 6.6 -0.1
H14 0.598 3.281 -0.701 0.735 3.192 -0.661 31.5 33.6 -80.7 -1.0
H15 0.775 0.132 -1.174 0.934 -0.015 -1.071 1055.9 -122.9 297.9 108.3
H16 -0.055 0.516 -2.613 0.097 0.434 -2.584 55.6 -57.7 150.3 8.8
H17 -1.835 -0.595 -3.048 -1.838 -0.699 -3.243 31.5 35.8 -297.0 27.0
H18 -2.804 -0.491 -1.748 -2.724 -0.491 -1.720 99.4 -205.2 -76.7 2.9
H19 -2.228 -2.240 -2.278 -2.370 -2.117 -2.335 6.1 -111.7 -44.9 -6.0
H20 -1.176 -2.594 -0.318 -1.204 -2.730 -0.293 16.3 -47.5 86.7 4.1
H21 0.167 -1.714 0.339 0.125 -1.714 0.279 200.5 39.4 159.6 -9.0
H22 -1.720 -1.159 0.501 -1.545 -1.135 0.409 86.4 31.8 98.1 3.4

Sum of the work: 901.9 kJ/mol. Energy above the relaxed shape: 950.0 kJ/mol

# OCC(=S)OCc1ccccc1

atom x y z x0 y0 z0 Fx Fy Fz work
O1 -3.801 2.936 0.468 -3.855 2.872 0.356 -47.2 -90.6 74.1 0.0
C2 -2.992 1.805 0.414 -3.019 1.756 0.406 -54.0 -119.6 63.5 3.4
C3 -1.621 2.033 -0.121 -1.618 2.013 -0.096 75.8 -146.2 85.5 2.6
S4 -1.109 3.459 -0.672 -1.114 3.449 -0.681 31.3 22.2 -35.9 0.0
O5 -0.906 0.861 0.028 -0.899 0.908 0.012 -34.8 175.4 -101.3 4.8
C6 0.463 0.941 -0.466 0.479 0.949 -0.429 89.3 -93.2 108.5 2.3
C7 1.099 -0.502 -0.181 1.058 -0.409 -0.204 -207.0 336.7 -315.6 23.5
C8 1.071 -1.344 -1.364 1.046 -1.357 -1.224 265.0 -117.4 817.0 54.6
C9 1.588 -2.586 -0.976 1.560 -2.631 -1.005 -81.9 -226.4 -625.9 15.3
C10 2.107 -2.982 0.189 2.087 -2.962 0.238 163.8 -58.4 364.1 6.7
C11 2.163 -2.042 1.226 2.105 -2.018 1.260 -50.5 62.9 352.8 8.2
C12 1.565 -0.749 1.109 1.593 -0.746 1.038 87.3 -317.9 -350.0 13.2
H13 -3.370 3.558 -0.086 -3.340 3.590 -0.040 50.8 129.3 -81.5 1.0
H14 -2.878 1.373 1.457 -2.931 1.390 1.433 -22.0 29.3 -121.9 2.3
H15 -3.431 1.044 -0.276 -3.428 0.939 -0.196 13.0 21.2 66.8 1.6
H16 0.960 1.707 0.190 0.994 1.720 0.141 -22.1 -49.4 -90.6 1.5
H17 0.488 1.244 -1.554 0.489 1.234 -1.481 -5.9 -35.8 123.3 4.7
H18 0.640 -1.158 -2.237 0.634 -1.098 -2.190 -149.5 99.0 -329.6 -4.3
H19 1.604 -3.368 -1.852 1.548 -3.361 -1.801 -4.3 118.8 170.3 4.9
H20 2.541 -4.000 0.461 2.487 -3.952 0.409 -79.0 137.9 -100.6 8.1
H21 2.491 -2.326 2.320 2.518 -2.273 2.225 -27.8 29.0 -238.6 11.7
H22 1.551 0.059 1.752 1.606 -0.010 1.830 9.6 93.4 165.7 3.5

Sum of the work: 169.6 kJ/mol. Energy above the relaxed shape: 174.8 kJ/mol